## Bond lengths and angles, computed (gas phase, atoms numbered as in the SMILES, hydrogens last)

### NC(=O)C/C=C/[C@@H]1CO1

{"bond": "N1-C2", "length_angstrom": 1.357}
{"bond": "C2=O3", "length_angstrom": 1.214}
{"bond": "C2-C4", "length_angstrom": 1.524}
{"bond": "C4-C5", "length_angstrom": 1.496}
{"bond": "C5=C6", "length_angstrom": 1.335}
{"bond": "C6-C7", "length_angstrom": 1.472}
{"bond": "C7-C8", "length_angstrom": 1.466}
{"bond": "C8-O9", "length_angstrom": 1.425}
{"bond": "O9-C7", "length_angstrom": 1.435}

{"angle": "N1-C2-O3", "value_degrees": 122.8}
{"angle": "N1-C2-C4", "value_degrees": 115.3}
{"angle": "O3-C2-C4", "value_degrees": 121.9}
{"angle": "C2-C4-C5", "value_degrees": 115.2}
{"angle": "C4-C5-C6", "value_degrees": 124.3}
{"angle": "C5-C6-C7", "value_degrees": 123.2}
{"angle": "C6-C7-C8", "value_degrees": 121.2}
{"angle": "C6-C7-O9", "value_degrees": 115.7}
{"angle": "C8-C7-O9", "value_degrees": 58.8}
{"angle": "C7-C8-O9", "value_degrees": 59.5}
{"angle": "C8-O9-C7", "value_degrees": 61.7}

### CN(C)c1cccc(/C=C/CBr)c1

{"bond": "C1-N2", "length_angstrom": 1.448}
{"bond": "N2-C3", "length_angstrom": 1.448}
{"bond": "N2-C4", "length_angstrom": 1.389}
{"bond": "C4:C5", "length_angstrom": 1.408}
{"bond": "C5:C6", "length_angstrom": 1.386}
{"bond": "C6:C7", "length_angstrom": 1.389}
{"bond": "C7:C8", "length_angstrom": 1.395}
{"bond": "C8-C9", "length_angstrom": 1.467}
{"bond": "C9=C10", "length_angstrom": 1.339}
{"bond": "C10-C11", "length_angstrom": 1.479}
{"bond": "C11-Br12", "length_angstrom": 1.967}
{"bond": "C8:C13", "length_angstrom": 1.397}
{"bond": "C13:C4", "length_angstrom": 1.401}

{"angle": "C1-N2-C3", "value_degrees": 115.7}
{"angle": "C1-N2-C4", "value_degrees": 117.7}
{"angle": "C3-N2-C4", "value_degrees": 117.7}
{"angle": "N2-C4-C5", "value_degrees": 121.0}
{"angle": "N2-C4-C13", "value_degrees": 121.1}
{"angle": "C5-C4-C13", "value_degrees": 117.9}
{"angle": "C4-C5-C6", "value_degrees": 120.5}
{"angle": "C5-C6-C7", "value_degrees": 121.1}
{"angle": "C6-C7-C8", "value_degrees": 119.5}
{"angle": "C7-C8-C9", "value_degrees": 118.6}
{"angle": "C7-C8-C13", "value_degrees": 119.5}
{"angle": "C9-C8-C13", "value_degrees": 121.9}
{"angle": "C8-C9-C10", "value_degrees": 126.6}
{"angle": "C9-C10-C11", "value_degrees": 122.3}

### CN(C)c1cccc(/C=C\CBr)c1

{"bond": "C1-N2", "length_angstrom": 1.448}
{"bond": "N2-C3", "length_angstrom": 1.449}
{"bond": "N2-C4", "length_angstrom": 1.388}
{"bond": "C4:C5", "length_angstrom": 1.405}
{"bond": "C5:C6", "length_angstrom": 1.388}
{"bond": "C6:C7", "length_angstrom": 1.387}
{"bond": "C7:C8", "length_angstrom": 1.396}
{"bond": "C8-C9", "length_angstrom": 1.471}
{"bond": "C9=C10", "length_angstrom": 1.342}
{"bond": "C10-C11", "length_angstrom": 1.481}
{"bond": "C11-Br12", "length_angstrom": 1.971}
{"bond": "C8:C13", "length_angstrom": 1.395}
{"bond": "C13:C4", "length_angstrom": 1.404}

{"angle": "C1-N2-C3", "value_degrees": 115.7}
{"angle": "C1-N2-C4", "value_degrees": 117.4}
{"angle": "C3-N2-C4", "value_degrees": 117.6}
{"angle": "N2-C4-C5", "value_degrees": 121.3}
{"angle": "N2-C4-C13", "value_degrees": 120.9}
{"angle": "C5-C4-C13", "value_degrees": 117.8}
{"angle": "C4-C5-C6", "value_degrees": 120.5}
{"angle": "C5-C6-C7", "value_degrees": 121.2}
{"angle": "C6-C7-C8", "value_degrees": 119.2}
{"angle": "C7-C8-C9", "value_degrees": 119.2}
{"angle": "C7-C8-C13", "value_degrees": 119.7}
{"angle": "C9-C8-C13", "value_degrees": 121.1}
{"angle": "C8-C9-C10", "value_degrees": 127.4}
{"angle": "C9-C10-C11", "value_degrees": 125.7}